Calculated vibrations (gas phase, harmonic)

C=CC[C@H](C=C)S/C=C/[C@@H]1CO1, C10H14OS:

Vibrational wavenumbers, cm⁻¹: 28, 30, 48, 67, 86, 102, 119, 158, 181, 250, 280, 301, 307, 366, 394, 439, 489, 583, 636, 657, 800, 806, 820, 852, 858, 908, 937, 939, 949, 960, 965, 968, 1014, 1021, 1066, 1071, 1101, 1110, 1163, 1176, 1178, 1214, 1246, 1263, 1280, 1310, 1313, 1322, 1328, 1351, 1426, 1457, 1463, 1490, 1523, 1668, 1687, 1693, 3024, 3055, 3086, 3111, 3130, 3142, 3142, 3151, 3160, 3167, 3169, 3211, 3236, 3239
Zero-point energy: 563.7 kJ/mol
Entropy at 298.15 K (vibrations below 60 cm^-1 counted as 60): 501.0 J/(mol K)
Rotational constants (GHz): 1.788, 0.326, 0.306

C=CC[C@H](C=C)S/C=C\[C@H]1CO1, C10H14OS:

Vibrational wavenumbers, cm⁻¹: 27, 43, 56, 67, 83, 93, 124, 176, 204, 272, 278, 305, 342, 355, 416, 497, 522, 589, 628, 725, 737, 752, 783, 843, 860, 873, 921, 940, 942, 959, 964, 968, 1020, 1021, 1052, 1093, 1111, 1123, 1158, 1177, 1182, 1228, 1239, 1267, 1279, 1295, 1320, 1327, 1340, 1364, 1430, 1458, 1464, 1484, 1526, 1663, 1683, 1693, 3034, 3068, 3085, 3108, 3140, 3142, 3146, 3156, 3159, 3168, 3178, 3204, 3235, 3236
Zero-point energy: 564.6 kJ/mol
Entropy at 298.15 K (vibrations below 60 cm^-1 counted as 60): 497.9 J/(mol K)
Rotational constants (GHz): 1.649, 0.344, 0.303

C=CC[C@H](C=C)S/C=C\[C@@H]1CO1, C10H14OS:

Vibrational wavenumbers, cm⁻¹: 25, 38, 70, 87, 96, 111, 145, 171, 183, 266, 279, 327, 360, 381, 430, 526, 543, 576, 604, 650, 724, 752, 770, 838, 872, 931, 939, 945, 949, 958, 973, 976, 1013, 1023, 1025, 1086, 1094, 1123, 1158, 1173, 1178, 1225, 1241, 1272, 1277, 1291, 1324, 1331, 1340, 1373, 1428, 1454, 1459, 1488, 1526, 1661, 1683, 1694, 3024, 3040, 3082, 3108, 3136, 3145, 3152, 3154, 3164, 3165, 3172, 3204, 3235, 3245
Zero-point energy: 565.0 kJ/mol
Entropy at 298.15 K (vibrations below 60 cm^-1 counted as 60): 488.6 J/(mol K)
Rotational constants (GHz): 1.272, 0.502, 0.424